Conformers (computed, gas phase, atoms numbered as in the SMILES, hydrogens last, from a machine-learned potential, ±0.4 kJ/mol):

C=CCOC[C@@H](Cn1nnc(C=C)n1)C(=O)COC(F)(F)F:

| conformer | shape | relative energy (kJ/mol) |
| --- | --- | --- |
| 1 | C1-C2-C3-O4 2°; C2-C3-O4-C5 178°; C3-O4-C5-C6 -82°; O4-C5-C6-C7 -178°; C5-C6-C7-N8 -64° | 0.0 |
| 2 | C1-C2-C3-O4 9°; C2-C3-O4-C5 80°; C3-O4-C5-C6 -174°; O4-C5-C6-C7 177°; C5-C6-C7-N8 -62° | 2.5 |
| 3 | C1-C2-C3-O4 125°; C2-C3-O4-C5 178°; C3-O4-C5-C6 179°; O4-C5-C6-C7 61°; C5-C6-C7-N8 178° | 3.1 |
| 4 | C1-C2-C3-O4 9°; C2-C3-O4-C5 80°; C3-O4-C5-C6 172°; O4-C5-C6-C7 -62°; C5-C6-C7-N8 63° | 4.6 |
| 5 | C1-C2-C3-O4 1°; C2-C3-O4-C5 -180°; C3-O4-C5-C6 -179°; O4-C5-C6-C7 62°; C5-C6-C7-N8 177° | 7.2 |

Nc1ccc([C@@H]2COC(=O)[C@@H]2CCl)cc1:

| conformer | shape | relative energy (kJ/mol) |
| --- | --- | --- |
| 1 | H16-N1-C2-C3 157°; C4-C5-C6-C7 37°; C9-C11-C12-Cl13 172° | 0.0 |
| 2 | H16-N1-C2-C3 26°; C4-C5-C6-C7 38°; C9-C11-C12-Cl13 -49° | 11.1 |
| 3 | H16-N1-C2-C3 157°; C4-C5-C6-C7 40°; C9-C11-C12-Cl13 80° | 13.7 |
| 4 | H16-N1-C2-C3 27°; C4-C5-C6-C7 40°; C9-C11-C12-Cl13 164° | 16.9 |
| 5 | H16-N1-C2-C3 -156°; C4-C5-C6-C7 -150°; C9-C11-C12-Cl13 -53° | 19.9 |

CCNS(=O)(=O)c1cccc(S(C)(=O)=O)c1:

| conformer | shape | relative energy (kJ/mol) |
| --- | --- | --- |
| 1 | C1-C2-N3-S4 -170°; C2-N3-S4-O5 -176°; N3-S4-C7-C8 98°; C10-C11-S12-C13 98° | 0.0 |
| 2 | C1-C2-N3-S4 -177°; C2-N3-S4-O5 -27°; N3-S4-C7-C8 83°; C10-C11-S12-C13 96° | 3.5 |
| 3 | C1-C2-N3-S4 -87°; C2-N3-S4-O5 25°; N3-S4-C7-C8 115°; C10-C11-S12-C13 92° | 4.0 |